## Bond dissociation enthalpies, computed (isolated molecules, 298.15 K, some bonds left out, from a machine-learned potential, ±0.03 eV)

### O=C(O)CNS(=O)(=O)c1cccc(C(F)(F)F)c1

bond,radicals formed,bond dissociation enthalpy (eV)
N-S,[NH]CC(=O)O + O=[S](=O)c1cccc(C(F)(F)F)c1,3.259
C-S,O=C(O)CN[S](=O)=O + FC(F)(F)c1c[c]ccc1,3.698
C-N,[CH2]C(=O)O + [NH]S(=O)(=O)c1cccc(C(F)(F)F)c1,3.726
C-H,O=C(O)[CH]NS(=O)(=O)c1cccc(C(F)(F)F)c1 + [H],3.743
C-C,O=[C]O + [CH2]NS(=O)(=O)c1cccc(C(F)(F)F)c1,3.816
N-H,O=C(O)C[N]S(=O)(=O)c1cccc(C(F)(F)F)c1 + [H],4.608
C-C,O=C(O)CNS(=O)(=O)c1c[c]ccc1 + F[C](F)F,4.768
C-O,O=[C]CNS(=O)(=O)c1cccc(C(F)(F)F)c1 + [OH],4.794
O-H,[O]C(=O)CNS(=O)(=O)c1cccc(C(F)(F)F)c1 + [H],4.862
C-H,O=C(O)CNS(=O)(=O)c1c[c]cc(C(F)(F)F)c1 + [H],4.933
C-H,O=C(O)CNS(=O)(=O)c1cc[c]c(C(F)(F)F)c1 + [H],4.971
C-H,O=C(O)CNS(=O)(=O)c1[c]ccc(C(F)(F)F)c1 + [H],4.993
C-H,O=C(O)CNS(=O)(=O)c1[c]c(C(F)(F)F)ccc1 + [H],5.003
C-F,O=C(O)CNS(=O)(=O)c1cccc([C](F)F)c1 + [F],5.154

### O=C(O)CNS(=O)(=O)c1cccc(C2CC2)c1

bond,radicals formed,bond dissociation enthalpy (eV)
N-S,[NH]CC(=O)O + O=[S](=O)c1cccc(C2CC2)c1,3.175
C-N,[CH2]C(=O)O + [NH]S(=O)(=O)c1cccc(C2CC2)c1,3.658
C-S,O=C(O)CN[S](=O)=O + [c]1cccc(C2CC2)c1,3.698
C-H,O=C(O)[CH]NS(=O)(=O)c1cccc(C2CC2)c1 + [H],3.707
C-C,O=[C]O + [CH2]NS(=O)(=O)c1cccc(C2CC2)c1,3.766
C-H,O=C(O)CNS(=O)(=O)c1cccc([C]2CC2)c1 + [H],4.204
N-H,O=C(O)C[N]S(=O)(=O)c1cccc(C2CC2)c1 + [H],4.547
C-H,O=C(O)CNS(=O)(=O)c1cccc(C2[CH]C2)c1 + [H],4.685
C-O,O=[C]CNS(=O)(=O)c1cccc(C2CC2)c1 + [OH],4.772
O-H,[O]C(=O)CNS(=O)(=O)c1cccc(C2CC2)c1 + [H],4.829
C-C,O=C(O)CNS(=O)(=O)c1c[c]ccc1 + [CH]1CC1,4.889
C-H,O=C(O)CNS(=O)(=O)c1c[c]cc(C2CC2)c1 + [H],4.899
C-H,O=C(O)CNS(=O)(=O)c1cc[c]c(C2CC2)c1 + [H],4.913
C-H,O=C(O)CNS(=O)(=O)c1[c]c(C2CC2)ccc1 + [H],4.966
C-H,O=C(O)CNS(=O)(=O)c1[c]ccc(C2CC2)c1 + [H],4.969

### O=C(O)CNS(=O)(=O)c1cccc(CO)c1

bond,radicals formed,bond dissociation enthalpy (eV)
N-S,[NH]CC(=O)O + O=[S](=O)c1cccc(CO)c1,3.294
C-O,[CH2]c1cccc(S(=O)(=O)NCC(=O)O)c1 + [OH],3.603
C-H,O=C(O)CNS(=O)(=O)c1cccc([CH]O)c1 + [H],3.660
C-N,[CH2]C(=O)O + [NH]S(=O)(=O)c1cccc(CO)c1,3.771
C-S,O=C(O)CN[S](=O)=O + OCc1c[c]ccc1,3.793
C-H,O=C(O)[CH]NS(=O)(=O)c1cccc(CO)c1 + [H],3.797
C-C,O=[C]O + [CH2]NS(=O)(=O)c1cccc(CO)c1,3.892
C-C,O=C(O)CNS(=O)(=O)c1c[c]ccc1 + [CH2]O,4.398
N-H,O=C(O)C[N]S(=O)(=O)c1cccc(CO)c1 + [H],4.600
O-H,[O]Cc1cccc(S(=O)(=O)NCC(=O)O)c1 + [H],4.620
C-O,O=[C]CNS(=O)(=O)c1cccc(CO)c1 + [OH],4.836
C-H,O=C(O)CNS(=O)(=O)c1cc[c]c(CO)c1 + [H],4.912
C-H,O=C(O)CNS(=O)(=O)c1c[c]cc(CO)c1 + [H],4.914
C-H,O=C(O)CNS(=O)(=O)c1[c]c(CO)ccc1 + [H],4.914
C-H,O=C(O)CNS(=O)(=O)c1[c]ccc(CO)c1 + [H],5.005

### O=C(O)CNS(=O)(=O)c1cccc(Cl)c1

bond,radicals formed,bond dissociation enthalpy (eV)
N-S,[NH]CC(=O)O + O=[S](=O)c1cccc(Cl)c1,3.175
C-S,O=C(O)CN[S](=O)=O + Clc1c[c]ccc1,3.623
C-N,[CH2]C(=O)O + [NH]S(=O)(=O)c1cccc(Cl)c1,3.649
C-H,O=C(O)[CH]NS(=O)(=O)c1cccc(Cl)c1 + [H],3.662
C-C,O=[C]O + [CH2]NS(=O)(=O)c1cccc(Cl)c1,3.743
C-Cl,O=C(O)CNS(=O)(=O)c1c[c]ccc1 + [Cl],4.123
N-H,O=C(O)C[N]S(=O)(=O)c1cccc(Cl)c1 + [H],4.519
C-O,O=[C]CNS(=O)(=O)c1cccc(Cl)c1 + [OH],4.720
O-H,[O]C(=O)CNS(=O)(=O)c1cccc(Cl)c1 + [H],4.783
C-H,O=C(O)CNS(=O)(=O)c1c[c]cc(Cl)c1 + [H],4.858
C-H,O=C(O)CNS(=O)(=O)c1cc[c]c(Cl)c1 + [H],4.922
C-H,O=C(O)CNS(=O)(=O)c1[c]ccc(Cl)c1 + [H],4.939
C-H,O=C(O)CNS(=O)(=O)c1[c]c(Cl)ccc1 + [H],4.960

### O=C(O)CNS(=O)(=O)c1cccc(S)c1

bond,radicals formed,bond dissociation enthalpy (eV)
N-S,[NH]CC(=O)O + O=[S](=O)c1cccc(S)c1,3.185
S-H,O=C(O)CNS(=O)(=O)c1cccc([S])c1 + [H],3.490
C-S,O=C(O)CN[S](=O)=O + Sc1c[c]ccc1,3.666
C-H,O=C(O)[CH]NS(=O)(=O)c1cccc(S)c1 + [H],3.743
C-C,O=[C]O + [CH2]NS(=O)(=O)c1cccc(S)c1,3.762
C-N,[CH2]C(=O)O + [NH]S(=O)(=O)c1cccc(S)c1,3.766
C-S,O=C(O)CNS(=O)(=O)c1c[c]ccc1 + [SH],3.775
N-H,O=C(O)C[N]S(=O)(=O)c1cccc(S)c1 + [H],4.540
C-O,O=[C]CNS(=O)(=O)c1cccc(S)c1 + [OH],4.741
O-H,[O]C(=O)CNS(=O)(=O)c1cccc(S)c1 + [H],4.801
C-H,O=C(O)CNS(=O)(=O)c1cc[c]c(S)c1 + [H],4.882
C-H,O=C(O)CNS(=O)(=O)c1c[c]cc(S)c1 + [H],4.907
C-H,O=C(O)CNS(=O)(=O)c1[c]c(S)ccc1 + [H],4.950
C-H,O=C(O)CNS(=O)(=O)c1[c]ccc(S)c1 + [H],4.959

### O=C(O)CNS(=O)(=O)c1cccc([N+](=O)[O-])c1

bond,radicals formed,bond dissociation enthalpy (eV)
C-N,O=C(O)CNS(=O)(=O)c1c[c]ccc1 + O=[N+][O-],3.052
N-S,[NH]CC(=O)O + O=[N+]([O-])c1cccc([S](=O)=O)c1,3.192
C-S,O=C(O)CN[S](=O)=O + O=[N+]([O-])c1c[c]ccc1,3.592
C-N,[CH2]C(=O)O + [NH]S(=O)(=O)c1cccc([N+](=O)[O-])c1,3.654
C-H,O=C(O)[CH]NS(=O)(=O)c1cccc([N+](=O)[O-])c1 + [H],3.670
C-C,O=[C]O + [CH2]NS(=O)(=O)c1cccc([N+](=O)[O-])c1,3.736
N-H,O=C(O)C[N]S(=O)(=O)c1cccc([N+](=O)[O-])c1 + [H],4.495
C-O,O=[C]CNS(=O)(=O)c1cccc([N+](=O)[O-])c1 + [OH],4.714
O-H,[O]C(=O)CNS(=O)(=O)c1cccc([N+](=O)[O-])c1 + [H],4.783
C-H,O=C(O)CNS(=O)(=O)c1c[c]cc([N+](=O)[O-])c1 + [H],4.940
C-H,O=C(O)CNS(=O)(=O)c1cc[c]c([N+](=O)[O-])c1 + [H],4.962
C-H,O=C(O)CNS(=O)(=O)c1[c]c([N+](=O)[O-])ccc1 + [H],4.967
C-H,O=C(O)CNS(=O)(=O)c1[c]ccc([N+](=O)[O-])c1 + [H],4.990